# Calculated geometry (gas phase, Å, at the energy minimum)

## C#CCC(=O)OCBr, C5H5BrO2

13
C#CCC(=O)OCBr
H -0.185 -2.359 -1.087
H -1.748 1.293 1.041
H 1.539 -1.926 -1.427
H 1.946 1.429 3.095
H -0.668 1.973 -0.176
C 0.508 -1.604 -1.434
O -1.772 -0.802 -0.370
C -0.797 -0.132 -0.184
C 1.172 1.357 2.372
C -0.777 1.180 0.567
O 0.435 -0.440 -0.658
Br 0.048 -1.244 -3.286
C 0.298 1.276 1.549

Rotational constants (GHz): 3.739, 0.583, 0.545

## CC(C)[C@@H]1S[C@H](Oc2cnc[nH]2)Cc2ncnc(OC(F)(F)F)c21, C14H15F3N4O2S

39
CC(C)[C@@H]1S[C@H](Oc2cnc[nH]2)Cc2ncnc(OC(F)(F)F)c21
C -2.562 -3.222 -1.247
C -0.939 0.230 -0.883
O 1.553 2.930 -0.466
C 2.058 1.878 2.847
C 1.590 2.172 0.677
H -0.557 -3.374 -1.952
H -0.995 0.839 -2.952
H -2.664 1.484 -0.580
C 0.595 0.283 -0.723
F 3.363 4.208 -0.172
H -1.431 1.691 0.661
N -1.209 -3.326 -1.190
C 0.618 -1.264 1.737
C -0.861 -3.248 0.137
C 2.075 4.193 -0.469
H 0.817 -1.723 2.703
H -3.104 -3.249 -2.176
S 1.426 -1.328 -0.965
F 1.924 4.643 -1.704
O 0.427 -3.370 0.533
N 1.624 0.626 2.887
C -1.590 1.524 -0.404
H 0.993 0.881 -1.545
H -1.190 2.383 -0.946
H -0.464 -1.228 1.597
N 2.064 2.690 1.787
N -3.095 -3.096 -0.055
H 2.451 2.291 3.765
H -2.360 -0.168 -2.461
H 2.176 -2.521 0.921
C 1.192 -2.157 0.639
C -2.035 -3.114 0.825
H -1.328 -0.598 -0.286
C 1.097 0.875 0.562
C -1.287 -0.020 -2.345
H -2.173 -3.054 1.890
F 1.434 5.006 0.353
H -0.776 -0.900 -2.733
C 1.143 0.134 1.736

Rotational constants (GHz): 0.462, 0.138, 0.123

## Cc1ccc(CC(=O)O/N=C/C(N)=O)cc1, C11H12N2O3

28
Cc1ccc(CC(=O)O/N=C/C(N)=O)cc1
H -1.647 -1.046 1.636
H -1.100 -0.666 -2.588
N 0.593 2.882 0.504
H -0.012 -2.875 -2.644
C -1.295 -1.447 0.694
O 2.800 4.184 2.843
C -2.104 0.658 -0.444
C -1.052 1.722 -0.625
H 1.297 -4.587 -1.246
H 2.190 4.370 -0.252
H -2.812 0.770 -1.262
H 3.446 5.209 0.624
H 0.781 2.574 2.556
C -1.461 -0.708 -0.472
C 0.436 -4.586 -0.580
H -0.558 -3.254 1.578
C 2.280 3.998 1.759
H -0.264 -5.337 -0.947
O -0.469 1.976 0.599
C -0.679 -2.694 0.660
O -0.734 2.244 -1.648
C -0.373 -2.480 -1.703
H 0.768 -4.893 0.409
C -0.990 -1.237 -1.674
C 1.119 3.061 1.648
C -0.210 -3.230 -0.536
N 2.668 4.578 0.606
H -2.618 0.812 0.503

Rotational constants (GHz): 0.934, 0.220, 0.199

## Cc1ccc(CC(=O)O/N=C\C(N)=O)cc1, C11H12N2O3

28
Cc1ccc(CC(=O)O/N=C\C(N)=O)cc1
H 1.875 -0.986 1.454
H 3.403 0.767 0.068
C -0.261 -2.268 -0.860
C -1.261 2.936 1.778
H -2.564 0.411 -0.030
N -1.857 0.990 0.386
N 0.010 3.037 1.703
C 0.463 -2.136 0.328
O 0.546 2.111 0.786
H 2.493 1.678 -1.130
C 1.917 2.011 0.869
C 1.328 -1.069 0.524
C 2.402 1.081 -0.222
O -3.452 2.300 1.315
H 0.895 0.518 -2.428
H 0.347 -2.878 1.107
C -0.085 -1.301 -1.845
C 1.494 -0.096 -0.464
C 0.780 -0.226 -1.650
H -1.712 3.655 2.450
H -0.729 -4.364 -0.795
H -2.085 -3.313 -0.417
H -0.627 -1.386 -2.779
H -1.544 -3.481 -2.086
H -0.886 0.816 0.204
C -2.277 2.037 1.121
C -1.206 -3.420 -1.054
O 2.592 2.575 1.669

Rotational constants (GHz): 0.660, 0.419, 0.287